# Computed deprotonation enthalpies (isolated molecules, 298.15 K, ±1.9 kJ/mol)

## O=C(CCO)CB(O)O

| ion formed | atom | deprotonation enthalpy (kJ/mol) |
| --- | --- | --- |
| O=C(CCO)CB([O-])O | O | 1413.7 |
| O=C([CH-]B(O)O)CCO | C | 1417.1 |

## CC#CC=CC(=O)O

| ion formed | atom | deprotonation enthalpy (kJ/mol) |
| --- | --- | --- |
| CC#CC=CC(=O)[O-] | O | 1429.1 |

## CC(O)C(O)S(C)=O

| ion formed | atom | deprotonation enthalpy (kJ/mol) |
| --- | --- | --- |
| CC(O)C([O-])S(C)=O | O | 1452.4 |
| CC([O-])C(O)S(C)=O | O | 1498.1 |
| [CH2-]S(=O)C(O)C(C)O | C | 1518.2 |
| CC(O)[C-](O)S(C)=O | C | 1554.6 |

## O=C(O)C1CCCC1S

| ion formed | atom | deprotonation enthalpy (kJ/mol) |
| --- | --- | --- |
| O=C(O)C1CCCC1[S-] | S | 1388.8 |
| O=C([O-])C1CCCC1S | O | 1408.8 |
| O=C(O)[C-]1CCCC1S | C | 1496.0 |

## C#CC1(C)OCCO1

| ion formed | atom | deprotonation enthalpy (kJ/mol) |
| --- | --- | --- |
| [C-]#CC1(C)OCCO1 | C | 1553.1 |

## N#CN1CCC(C=O)C1

| ion formed | atom | deprotonation enthalpy (kJ/mol) |
| --- | --- | --- |
| N#CN1CC[C-](C=O)C1 | C | 1460.6 |

## CC(=O)CCC(N)=S

| ion formed | atom | deprotonation enthalpy (kJ/mol) |
| --- | --- | --- |
| CC(=O)CCC([NH-])=S | N | 1434.2 |
| CC(=O)[CH-]CC(N)=S | C | 1444.1 |
| [CH2-]C(=O)CCC(N)=S | C | 1445.2 |

## N#CC1CC(F)CO1

| ion formed | atom | deprotonation enthalpy (kJ/mol) |
| --- | --- | --- |
| N#C[C-]1CC(F)CO1 | C | 1545.7 |